## Enthalpies of isomers of C16H13NO, computed (isolated molecules, 298.15 K, ±1.2 kJ/mol)

| isomer | relative enthalpy (kJ/mol) |
| --- | --- |
| C=C/C=C(/C(=O)c1ccncc1)c1ccccc1 | 0 |
| C=C/C=C(\C(=O)c1ccncc1)c1ccccc1 | 1 |